Calculated deprotonation enthalpies of CC(O)(O)CCCO (gas phase, 298.15 K, machine-learned potential, ±0.02 eV):

ion formed       atom  deprotonation enthalpy (eV)
CC([O-])(O)CCCO  O     15.114